## Conformers (calculated, gas phase, atoms numbered as in the SMILES, hydrogens last, ±0.1 kcal/mol)

### C/N=C(/C[SiH3])[Si](C)(C)C

conformer	shape	energy above the lowest (kcal/mol)
1	N2-C3-C4-Si5 1°; N2-C3-Si6-C7 -66°	0.00
2	N2-C3-C4-Si5 -91°; N2-C3-Si6-C7 -177°	0.54

### C/N=C(\C[SiH3])[Si](C)(C)C

conformer	shape	energy above the lowest (kcal/mol)
1	N2-C3-C4-Si5 -92°; N2-C3-Si6-C7 -55°	0.00
2	N2-C3-C4-Si5 -85°; N2-C3-Si6-C7 -142°	0.86

### C/N=C(/C[SiH3])c1ccc(N)cc1

conformer	shape	energy above the lowest (kcal/mol)
1	N2-C3-C4-Si5 95°; N2-C3-C6-C7 125°; C8-C9-N10-H23 157°	0.00
2	N2-C3-C4-Si5 108°; N2-C3-C6-C7 125°; C8-C9-N10-H23 157°	0.01
3	N2-C3-C4-Si5 94°; N2-C3-C6-C7 -58°; C8-C9-N10-H23 156°	0.06

### C/N=C(/C[SiH3])c1ccc(OC)cc1

conformer	shape	energy above the lowest (kcal/mol)
1	N2-C3-C4-Si5 -99°; N2-C3-C6-C7 59°; C8-C9-O10-C11 0°	0.00
2	N2-C3-C4-Si5 99°; N2-C3-C6-C7 -58°; C8-C9-O10-C11 -179°	0.04
3	N2-C3-C4-Si5 -104°; N2-C3-C6-C7 -125°; C8-C9-O10-C11 1°	0.04
4	N2-C3-C4-Si5 93°; N2-C3-C6-C7 -59°; C8-C9-O10-C11 -1°	0.05

### C/N=C(/C[SiH3])c1ccc([N+](=O)[O-])cc1

conformer	shape	energy above the lowest (kcal/mol)
1	N2-C3-C4-Si5 96°; N2-C3-C6-C7 -63°; C8-C9-N10-O11 -180°	0.00
2	N2-C3-C4-Si5 100°; N2-C3-C6-C7 -68°; C8-C9-N10-O11 178°	0.01
3	N2-C3-C4-Si5 -106°; N2-C3-C6-C7 -119°; C8-C9-N10-O11 0°	0.02

### C/N=C(/C[Si](C)(C)C)C(=O)OC

conformer	shape	energy above the lowest (kcal/mol)
1	N2-C3-C4-Si5 -105°; C3-C4-Si5-C6 54°; N2-C3-C9-O10 47°; C3-C9-O11-C12 -178°	0.00
2	N2-C3-C4-Si5 107°; C3-C4-Si5-C6 -169°; N2-C3-C9-O10 -50°; C3-C9-O11-C12 178°	0.05
3	N2-C3-C4-Si5 -104°; C3-C4-Si5-C6 -68°; N2-C3-C9-O10 -119°; C3-C9-O11-C12 178°	0.28
4	N2-C3-C4-Si5 -103°; C3-C4-Si5-C6 169°; N2-C3-C9-O10 -115°; C3-C9-O11-C12 179°	0.30